**Computed geometry and vibrations (isolated molecules, Å, at the energy minimum)**

**Cc1cccc([C@@H](C)[C@@H]2CO[C@H]3COCC[C@H]3C2)c1, C17H24O2**

43
Cc1cccc([C@@H](C)[C@@H]2CO[C@H]3COCC[C@H]3C2)c1
H -1.9668 1.9491 -0.0419
H -0.7199 2.7472 4.5378
H -1.3883 -4.2430 -2.3844
H -0.0462 3.4524 3.0586
C -0.8171 -3.3253 -2.3583
C 0.6370 -0.9749 -2.2872
C 1.3917 -1.4126 0.0838
H -0.4387 2.5649 0.5718
C -0.1048 -2.9841 -1.2128
H -0.9250 -0.4944 -5.2437
H -1.8138 4.2560 1.4361
C -0.7534 2.7136 3.4520
O -2.0760 3.0357 3.0781
H -2.2104 0.6756 2.1479
H 1.2000 -0.0486 -2.2648
C -0.8017 -2.4874 -3.4658
H -0.4086 0.5690 3.6961
H 1.4614 -0.5468 2.7063
C 0.8252 -0.1196 0.6915
H 1.2403 -2.2114 0.8182
C 1.5456 0.2709 1.9746
C -0.0689 -1.3003 -3.4430
C -1.2352 0.9499 1.7387
H 3.2344 -2.2128 -0.7218
C -2.1789 3.2520 1.6765
C 0.6297 -1.8022 -1.1627
H -3.2450 3.2136 1.4605
H -1.3619 -2.7516 -4.3532
H 2.6005 0.4711 1.8037
H 0.9722 0.6933 -0.0276
O 1.0177 1.4654 2.5211
H 3.4741 -1.2012 0.7008
H 0.0978 0.6389 -4.3576
H -1.2317 -0.4450 0.0930
H 0.8254 -0.6643 -5.2888
C -0.6627 -0.2595 1.0058
C -1.4182 2.1886 0.8699
H 3.1033 -0.4607 -0.8561
C -0.0181 -0.4037 -4.6484
C -0.3410 1.3375 2.9151
H -0.1263 -3.6352 -0.3480
C 2.8903 -1.3144 -0.2113
H -0.7882 -1.1456 1.6395

Frequencies (harmonic, cm-1): 25, 28, 36, 44, 85, 89, 151, 166, 180, 213, 224, 240, 269, 270, 302, 314, 343, 356, 392, 421, 449, 460, 510, 517, 529, 580, 601, 609, 643, 702, 721, 743, 796, 801, 843, 866, 895, 899, 906, 918, 928, 950, 982, 991, 992, 1012, 1017, 1019, 1032, 1048, 1064, 1072, 1084, 1099, 1118, 1133, 1137, 1149, 1156, 1161, 1181, 1187, 1199, 1236, 1243, 1252, 1266, 1280, 1295, 1302, 1308, 1335, 1342, 1343, 1347, 1353, 1360, 1378, 1384, 1387, 1396, 1411, 1413, 1417, 1420, 1425, 1464, 1486, 1497, 1499, 1500, 1505, 1506, 1506, 1512, 1520, 1528, 1637, 1655, 2958, 2980, 2999, 3004, 3007, 3009, 3027, 3036, 3038, 3045, 3050, 3073, 3085, 3104, 3106, 3109, 3113, 3122, 3124, 3126, 3156, 3168, 3176, 3196
Zero-point energy: 239.3 kcal/mol
Entropy at 298.15 K (vibrations below 60 cm^-1 counted as 60): 563.7 J/(mol K)
Rotational constants (GHz): 0.675, 0.204, 0.180

**O/N=C/c1cccc2ncncc12, C9H7N3O**

20
O/N=C/c1cccc2ncncc12
C 1.9139 -0.3650 1.6814
C 2.3502 0.4239 0.6537
H -4.3809 -1.4389 -0.2371
N -2.6023 -0.9513 0.0139
C -0.3122 -0.5404 0.6970
H 0.2626 -1.4650 2.5225
N -0.2124 1.4559 -2.4545
N 1.9292 1.5515 -1.3987
C 1.0816 1.8469 -2.3521
C 0.1283 0.2863 -0.3862
C -1.6510 -1.1097 0.8528
H -1.6973 0.3705 -1.5524
H 3.3581 0.8087 0.6053
C 0.5867 -0.8426 1.6992
H 2.5820 -0.6292 2.4884
H -1.8283 -1.7057 1.7456
C -0.6692 0.6916 -1.4867
O -3.7437 -1.6234 0.4571
C 1.4594 0.7610 -0.3949
H 1.4455 2.4748 -3.1545

Frequencies (harmonic, cm-1): 44, 122, 149, 169, 183, 315, 328, 354, 411, 419, 471, 475, 536, 560, 578, 655, 680, 765, 771, 835, 847, 926, 928, 958, 970, 994, 1004, 1023, 1051, 1090, 1154, 1177, 1224, 1257, 1286, 1305, 1336, 1401, 1418, 1436, 1459, 1496, 1516, 1611, 1622, 1648, 1680, 3115, 3182, 3190, 3201, 3218, 3226, 3837
Zero-point energy: 93.8 kcal/mol
Entropy at 298.15 K (vibrations below 60 cm^-1 counted as 60): 413.5 J/(mol K)
Rotational constants (GHz): 1.295, 0.666, 0.440